Isomers (calculated, isolated molecules, 298.15 K):

C15H24N6O2S (±1.4 kJ/mol)

isomer,enthalpy above the lowest of these (kJ/mol)
CN[C@]1(C(N)=O)CC[C@H]2[C@@H](CCNC[C@]2(C=O)Nc2cnns2)C1,0
CN[C@]1(C(N)=O)CC[C@H]2[C@H](CCNC[C@]2(C=O)Nc2cnns2)C1,2
CN[C@]1(C(N)=O)CC[C@H]2[C@@H](CCNC[C@@]2(C=O)Nc2cnns2)C1,5
CN[C@]1(C(N)=O)CC[C@H]2[C@H](CCNC[C@@]2(C=O)Nc2cnns2)C1,5

C8H8O2 (±1.9 kJ/mol)

isomer,enthalpy above the lowest of these (kJ/mol)
Cc1cccc(C(=O)O)c1,0
CC(=O)c1cccc(O)c1,67
C=CCc1ccc(C=O)o1,215

C9H8FNO4 (±3 kJ/mol)

isomer,enthalpy above the lowest of these (kJ/mol)
O=C(Cc1ccc(F)cc1)OC[N+](=O)[O-],0
O=C(CF)[C@H](O)c1ccc([N+](=O)[O-])cc1,47
O=C(C[N+](=O)[O-])[C@H](O)c1ccc(F)cc1,47

C6H13BN6O4 (±1.1 kJ/mol)

isomer,enthalpy above the lowest of these (kJ/mol)
CN(C)[C@H](O)OB(O)n1nnnc1C/C=N/O,0
CN(C)[C@H](O)OB(O)n1nnnc1C/C=N\O,1

C14H18N4O (±1.2 kJ/mol)

isomer,enthalpy above the lowest of these (kJ/mol)
CO[C@]1(Cc2ccc[nH]2)CC[C@H]1/C=C/c1ncn[nH]1,0
CO[C@]1(Cc2ccc[nH]2)CC[C@@H]1/C=C\c1ncn[nH]1,4
CO[C@]1(Cc2ccc[nH]2)CC[C@H]1/C=C\c1ncn[nH]1,5
CO[C@]1(Cc2ccc[nH]2)CC[C@@H]1/C=C/c1ncn[nH]1,13

C9H8F3NO2S2 (±3 kJ/mol)

isomer,enthalpy above the lowest of these (kJ/mol)
O=[N+]([O-])c1ccc(CSSCC(F)(F)F)cc1,0
O=[N+]([O-])CSSCc1ccc(C(F)(F)F)cc1,9

C6H13NSi (±0.8 kJ/mol)

isomer,enthalpy above the lowest of these (kJ/mol)
[SiH3][N@]1C[C@H]1C1CCC1,0
[SiH3][N@]1C[C@@H]1C1CCC1,7

C5H8O2 (±0.7 kJ/mol)

isomer,enthalpy above the lowest of these (kJ/mol)
CC(=O)/C=C/CO,0
CC(=O)/C=C\CO,1